Conformers, computed (isolated molecules, atoms numbered as in the SMILES, hydrogens last, ±0.4 kJ/mol)

**CP(C)O[C@@H](O)OB(O)n1ncnc1C(=O)O**

conformer	shape	energy above the lowest (kJ/mol)
1	C1-P2-O4-C5 153°; P2-O4-C5-O6 80°; O4-C5-O6-H25 59°; O4-C5-O7-B8 56°; C5-O7-B8-O9 -176°; hydrogen bond O17-H···N13 2.17 Å	0.00
2	C1-P2-O4-C5 123°; P2-O4-C5-O6 146°; O4-C5-O6-H25 169°; O4-C5-O7-B8 -45°; C5-O7-B8-O9 8°; hydrogen bond O9-H···O4 2.03 Å	11.92
3	C1-P2-O4-C5 -147°; P2-O4-C5-O6 167°; O4-C5-O6-H25 -168°; O4-C5-O7-B8 162°; C5-O7-B8-O9 -174°; hydrogen bond O6-H···N11 1.97 Å	12.96
4	C1-P2-O4-C5 143°; P2-O4-C5-O6 95°; O4-C5-O6-H25 54°; O4-C5-O7-B8 95°; C5-O7-B8-O9 -177°	13.37
5	C1-P2-O4-C5 -106°; P2-O4-C5-O6 76°; O4-C5-O6-H25 178°; O4-C5-O7-B8 -47°; C5-O7-B8-O9 12°; hydrogen bond O9-H···O4 2.00 Å	14.18

**CP(C)O[C@@H](c1ccnc(C(C)(C)C)c1)[C@@H]1[C@H]2OCC[C@@H]2[C@@H]2O[C@@H]21**

conformer	shape	energy above the lowest (kJ/mol)
1	C1-P2-O4-C5 -115°; P2-O4-C5-C6 75°; O4-C5-C6-C7 -138°; N9-C10-C11-C12 60°; O4-C5-C16-C17 178°	0.00
2	C1-P2-O4-C5 144°; P2-O4-C5-C6 80°; O4-C5-C6-C7 39°; N9-C10-C11-C12 -180°; O4-C5-C16-C17 175°	0.33
3	C1-P2-O4-C5 106°; P2-O4-C5-C6 104°; O4-C5-C6-C7 24°; N9-C10-C11-C12 180°; O4-C5-C16-C17 54°	6.08